Computed interaction energies (isolated molecules, molecules kept rigid in the shapes that they have in contact, zero with the same shapes far apart, from a machine-learned potential, ±0.1 kcal/mol)

hydrogen chloride, Cl and hydrogen, [H][H], Cl···H

{"distance_angstrom": 3.21, "energy_kcal_per_mol": -0.1}
{"distance_angstrom": 3.41, "energy_kcal_per_mol": -0.5}
{"distance_angstrom": 3.61, "energy_kcal_per_mol": -0.6}
{"distance_angstrom": 3.81, "energy_kcal_per_mol": -0.5}
{"distance_angstrom": 4.01, "energy_kcal_per_mol": -0.5}
{"distance_angstrom": 4.31, "energy_kcal_per_mol": -0.3}
{"distance_angstrom": 4.61, "energy_kcal_per_mol": -0.2}
{"distance_angstrom": 5.11, "energy_kcal_per_mol": -0.1}
{"distance_angstrom": 5.61, "energy_kcal_per_mol": -0.1}
{"distance_angstrom": 6.61, "energy_kcal_per_mol": 0.0}
{"distance_angstrom": 7.61, "energy_kcal_per_mol": 0.0}
{"distance_angstrom": 9.61, "energy_kcal_per_mol": 0.0}

O[C@@H]1CO1 and methanethiol, CS, H···S

{"distance_angstrom": 2.01, "energy_kcal_per_mol": -3.3}
{"distance_angstrom": 2.21, "energy_kcal_per_mol": -6.1}
{"distance_angstrom": 2.41, "energy_kcal_per_mol": -6.7}
{"distance_angstrom": 2.61, "energy_kcal_per_mol": -6.4}
{"distance_angstrom": 2.81, "energy_kcal_per_mol": -5.6}
{"distance_angstrom": 3.11, "energy_kcal_per_mol": -4.3}
{"distance_angstrom": 3.41, "energy_kcal_per_mol": -3.3}
{"distance_angstrom": 3.91, "energy_kcal_per_mol": -2.0}
{"distance_angstrom": 4.41, "energy_kcal_per_mol": -1.3}
{"distance_angstrom": 5.41, "energy_kcal_per_mol": -0.6}
{"distance_angstrom": 6.41, "energy_kcal_per_mol": -0.3}
{"distance_angstrom": 8.41, "energy_kcal_per_mol": -0.1}

O=C(Br)CS and fluoromethane, CF, Br···C

{"distance_angstrom": 3.51, "energy_kcal_per_mol": -2.5}
{"distance_angstrom": 3.71, "energy_kcal_per_mol": -4.1}
{"distance_angstrom": 3.91, "energy_kcal_per_mol": -4.4}
{"distance_angstrom": 4.11, "energy_kcal_per_mol": -4.2}
{"distance_angstrom": 4.31, "energy_kcal_per_mol": -3.7}
{"distance_angstrom": 4.61, "energy_kcal_per_mol": -3.0}
{"distance_angstrom": 4.91, "energy_kcal_per_mol": -2.3}
{"distance_angstrom": 5.41, "energy_kcal_per_mol": -1.5}
{"distance_angstrom": 5.91, "energy_kcal_per_mol": -1.0}
{"distance_angstrom": 6.91, "energy_kcal_per_mol": -0.5}
{"distance_angstrom": 7.91, "energy_kcal_per_mol": -0.3}
{"distance_angstrom": 9.91, "energy_kcal_per_mol": -0.1}

acetone, CC(C)=O and chloromethane, CCl, C···Cl

{"distance_angstrom": 3.00, "energy_kcal_per_mol": -2.1}
{"distance_angstrom": 3.20, "energy_kcal_per_mol": -4.0}
{"distance_angstrom": 3.40, "energy_kcal_per_mol": -4.4}
{"distance_angstrom": 3.60, "energy_kcal_per_mol": -4.2}
{"distance_angstrom": 3.80, "energy_kcal_per_mol": -3.7}
{"distance_angstrom": 4.10, "energy_kcal_per_mol": -2.9}
{"distance_angstrom": 4.40, "energy_kcal_per_mol": -2.2}
{"distance_angstrom": 4.90, "energy_kcal_per_mol": -1.4}
{"distance_angstrom": 5.40, "energy_kcal_per_mol": -0.9}
{"distance_angstrom": 6.40, "energy_kcal_per_mol": -0.5}
{"distance_angstrom": 7.40, "energy_kcal_per_mol": -0.3}
{"distance_angstrom": 9.40, "energy_kcal_per_mol": -0.1}

ethanol, CCO and isobutane, CC(C)C, O···C

{"distance_angstrom": 3.22, "energy_kcal_per_mol": -1.3}
{"distance_angstrom": 3.42, "energy_kcal_per_mol": -2.1}
{"distance_angstrom": 3.62, "energy_kcal_per_mol": -2.3}
{"distance_angstrom": 3.82, "energy_kcal_per_mol": -2.2}
{"distance_angstrom": 4.02, "energy_kcal_per_mol": -2.0}
{"distance_angstrom": 4.32, "energy_kcal_per_mol": -1.5}
{"distance_angstrom": 4.62, "energy_kcal_per_mol": -1.1}
{"distance_angstrom": 5.12, "energy_kcal_per_mol": -0.7}
{"distance_angstrom": 5.62, "energy_kcal_per_mol": -0.4}
{"distance_angstrom": 6.62, "energy_kcal_per_mol": -0.2}
{"distance_angstrom": 7.62, "energy_kcal_per_mol": -0.1}
{"distance_angstrom": 9.62, "energy_kcal_per_mol": 0.0}

CC/C=C/N and methanol, CO, N···H

{"distance_angstrom": 1.60, "energy_kcal_per_mol": -2.3}
{"distance_angstrom": 1.80, "energy_kcal_per_mol": -5.7}
{"distance_angstrom": 2.00, "energy_kcal_per_mol": -6.5}
{"distance_angstrom": 2.20, "energy_kcal_per_mol": -6.1}
{"distance_angstrom": 2.40, "energy_kcal_per_mol": -5.3}
{"distance_angstrom": 2.70, "energy_kcal_per_mol": -4.0}
{"distance_angstrom": 3.00, "energy_kcal_per_mol": -3.0}
{"distance_angstrom": 3.50, "energy_kcal_per_mol": -1.8}
{"distance_angstrom": 4.00, "energy_kcal_per_mol": -1.1}
{"distance_angstrom": 5.00, "energy_kcal_per_mol": -0.5}
{"distance_angstrom": 6.00, "energy_kcal_per_mol": -0.3}
{"distance_angstrom": 8.00, "energy_kcal_per_mol": -0.1}